Computed binding of pairs of molecules (isolated molecules, best geometry found, against the relaxed molecules far apart, ±0.1 kcal/mol):

pair	binding energy (kcal/mol)
O=C=C[C@@H]1CO1 with acetaldehyde, CC=O	5.7
cyclopentane, C1CCCC1 with aniline, Nc1ccccc1	4.3
C#C[C@@H](C)N=O with acetic acid, CC(=O)O	7.5
naphthalene, c1ccc2ccccc2c1 with glyoxal, O=CC=O	5.7
CCC(=O)CO with pyridine, c1ccncc1	6.0
NCC=S with fluoroform, FC(F)F	1.9
CC(=N)C(C)C with aniline, Nc1ccccc1	7.7
OC/C=C/CBr with hydrogen cyanide, C#N	5.2